Computed bonds broken and formed (isolated molecules, 298.15 K, bond dissociation enthalpies in kJ/mol, ±1.9 kJ/mol):

COC(=O)C=CS + ammonia, N → CON + O=CC=CS; broken O-C in COC(=O)C=CS 423.4, N-H in ammonia, N 448.6; formed O-N in CON 231.3, C-H in O=CC=CS 379.9; ΔH 872.0 - 611.2 = 260.8 kJ/mol

COC(=O)C=CS(C)=O + chlorine, ClCl → CS(=O)C=CCl + COC(=O)Cl; broken C-C in COC(=O)C=CS(C)=O 436.9, Cl-Cl in chlorine, ClCl 242.0; formed C-Cl in CS(=O)C=CCl 390.8, C-Cl in COC(=O)Cl 359.7; ΔH 678.9 - 750.5 = -71.6 kJ/mol

COC=CC(=O)O + methane, C → dimethyl ether, COC + acrylic acid, C=CC(=O)O; broken O-C in COC=CC(=O)O 439.0, C-H in methane, C 438.0; formed O-C in dimethyl ether, COC 349.5, C-H in acrylic acid, C=CC(=O)O 469.2; ΔH 877.0 - 818.7 = 58.3 kJ/mol